# Calculated tautomeric equilibria (gas phase, 298.15 K, machine-learned potential, ±0.5 kcal/mol)

tautomer A: tautomer B, ΔH (A to B) (kcal/mol), ΔG (A to B) (kcal/mol)
CC(=O)OC1NC(=O)C1P(C)C: CC(=O)OC1NC(O)=C1P(C)C, 28.5, 28.1
CC(=O)OC1NC(=O)C1P(C)C: C=C(O)OC1NC(=O)C1P(C)C, 26.7, 27.9
CC(=O)OC1NC(=O)C1P(C)C: C=C(O)OC1N=C(O)C1P(C)C, 43.4, 44.6
CC(=O)OC1NC(=O)C1P(C)C: C=C(O)OC1NC(O)=C1P(C)C, 54.4, 55.0